# Computed electron affinities of radicals (isolated molecules, 298.15 K, ±2 kJ/mol)

radical: anion; electron affinity (kJ/mol)
CC[N]C(=O)C[N+](=O)[O-]: CC[N-]C(=O)C[N+](=O)[O-]; 324
CN(C)[CH]C(=O)NCF: CN(C)[CH-]C(=O)NCF; 147
CN(C)CC(=O)[N]CF: CN(C)CC(=O)[N-]CF; 305
CN(C)[CH]C(=O)NCO: CN(C)[CH-]C(=O)NCO; 143
CN(C)CC(=O)[N]CO: CN(C)CC(=O)[N-]CO; 299
CN(C)CC(=O)NC[O]: CN(C)CC(=O)NC[O-]; 236